Torsional energies, computed (isolated molecules, the rest relaxed at each angle, atoms numbered as in the SMILES, hydrogens last, machine-learned potential, ±0.4 kJ/mol)

C[C@@H](N)S

C1-C2-N3-H9 angle (degrees),energy (kJ/mol)
-120,14.3
-60,3.6
0,17.4
60,13.2
120,13.1
180,0.0

O=[N+]([O-])C1C=CC=CC=C1

O1-N2-C4-C5 angle (degrees),energy (kJ/mol)
-120,0.0
-60,0.0
0,1.3
60,0.0
120,0.0
180,1.3

C=Cc1ccn[nH]1

C1-C2-C3-C4 angle (degrees),energy (kJ/mol)
-120,9.2
-60,10.0
0,0.9
60,10.0
120,9.2
180,0.0